Enthalpies of homolysis, computed (gas phase, 298.15 K, from a machine-learned potential, ±0.5 kcal/mol)

CC(C)c1coc(Cc2ccccc2)n1:

bond	radicals formed	enthalpy of homolysis (kcal/mol)
C-C	methyl radical ([CH3]) + C[CH]c1coc(Cc2ccccc2)n1	78.0
C-C	isopropyl radical (C[CH]C) + [c]1coc(Cc2ccccc2)n1	109.7
C-C	CC(C)c1co[c]n1 + benzyl radical ([CH2]c1ccccc1)	99.7
C-C	[CH2]c1nc(C(C)C)co1 + phenyl radical ([c]1ccccc1)	90.4
C-H	[CH2]C(C)c1coc(Cc2ccccc2)n1 + hydrogen atom ([H])	102.1
C-H	C[C](C)c1coc(Cc2ccccc2)n1 + hydrogen atom ([H])	86.4
C-H	CC(C)c1[c]oc(Cc2ccccc2)n1 + hydrogen atom ([H])	120.9
C-H	CC(C)c1coc([CH]c2ccccc2)n1 + hydrogen atom ([H])	79.8
C-H	CC(C)c1coc(Cc2[c]cccc2)n1 + hydrogen atom ([H])	112.8
C-H	CC(C)c1coc(Cc2c[c]ccc2)n1 + hydrogen atom ([H])	112.6
C-H	CC(C)c1coc(Cc2cc[c]cc2)n1 + hydrogen atom ([H])	112.9

C#CC1CCC(CC)C1:

bond	radicals formed	enthalpy of homolysis (kcal/mol)
C-C	[C]#C + CCC1C[CH]CC1	121.3
C-C	C#CC1C[CH]CC1 + ethyl radical ([CH2]C)	84.9
C-C	C#CC1CCC([CH2])C1 + methyl radical ([CH3])	89.3
C-H	[C]#CC1CCC(CC)C1 + hydrogen atom ([H])	132.9
C-H	C#C[C]1CCC(CC)C1 + hydrogen atom ([H])	84.1
C-H	C#CC1[CH]CC(CC)C1 + hydrogen atom ([H])	96.9
C-H	C#CC1C[CH]C(CC)C1 + hydrogen atom ([H])	96.3
C-H	C#CC1CC[C](CC)C1 + hydrogen atom ([H])	94.9
C-H	C#CC1CCC([CH]C)C1 + hydrogen atom ([H])	98.3
C-H	C#CC1CCC(C[CH2])C1 + hydrogen atom ([H])	101.3
C-H	C#CC1[CH]C(CC)CC1 + hydrogen atom ([H])	98.2